Conformers of C[C@@H]1C=C1[S@@](C)=O, calculated (isolated molecules, atoms numbered as in the SMILES, hydrogens last, ±0.4 kJ/mol):

conformer: shape; relative energy (kJ/mol)
1: C3-C4-S5-C6 -128°; 0.00
2: C3-C4-S5-C6 130°; 4.43